**Geometry, computed (isolated molecules, Å, at the energy minimum)**

17
C5H9NOS
H 0.7261 1.8481 -2.3556
H 2.4385 -0.3600 -0.4090
C -0.2845 1.8363 -1.9659
H -1.4992 -1.5728 2.2377
H -1.6474 0.5224 -0.8396
H 0.1636 0.6115 1.4583
N 0.3097 -0.1571 -0.5623
S 0.8390 -1.7337 1.6537
H -0.9263 -3.2421 2.0900
H -1.0523 2.2432 -2.6096
O -0.3961 2.2074 -0.5785
C 0.6360 -0.1632 0.8648
C -0.6208 0.8458 -0.9574
H 1.8228 1.3628 -0.1616
C -0.8864 -2.2502 1.6469
H -1.2512 -2.2976 0.6233
C 1.6284 0.2992 -0.1350

Structure: CS[C@H]1C[N@]1[C@@H]1CO1

17
C5H9NOS
C -0.4208 0.2579 -1.2577
O -0.4871 0.1081 -2.6608
N -0.5333 -0.9677 -0.5333
H 1.8591 -0.0282 2.1980
H 1.6997 1.0165 0.7633
H 1.1136 1.4662 -2.2891
C 0.7723 0.4627 -2.0704
H 1.5974 1.7123 2.3924
H -0.9684 1.1131 -0.8723
H -2.1997 -2.1618 0.1489
S -0.4293 0.6304 1.8367
H 1.5123 -0.3265 -2.0895
C -0.5451 -0.8920 0.9337
H -0.0241 -1.7190 1.3986
C 1.3607 0.8445 1.7819
C -1.7930 -1.1622 0.1823
H -2.5144 -0.3543 0.1372

Structure: CS[C@H]1C[N@@]1[C@H]1CO1

23
C9H9NO4
O 1.0512 -2.6787 -3.0340
C 0.9238 0.6594 2.5280
H 0.7566 2.6513 3.3103
O -1.4599 -0.1627 -2.4857
C 0.3691 1.9318 2.6033
N 1.1218 -2.1074 -1.9684
H -1.1230 3.2641 1.8209
C -1.1876 1.3499 0.8599
H 1.3998 -0.2161 -1.1329
H -2.0108 1.6175 0.2095
C -1.1815 -0.9184 -0.2229
O 1.0538 -0.0174 -3.1243
H 0.2202 0.0178 -3.6169
H -0.8206 -1.9197 0.0115
H 0.8592 -1.2569 1.5547
C 0.7817 -0.6058 -1.9368
O 1.3989 -2.6118 -0.8882
C -0.6390 0.0699 0.7848
H 1.7444 0.3867 3.1762
H -2.2694 -0.9199 -0.2301
C -0.6875 2.2766 1.7666
C -0.7249 -0.5418 -1.6052
C 0.4238 -0.2683 1.6195

Structure: O=C(Cc1ccccc1)[C@H](O)[N+](=O)[O-]

23
C10H4N6O3
C 1.2186 1.1696 3.0098
H 1.3793 1.6885 -2.4767
C 1.0958 -1.3223 3.1078
C 0.9091 0.7320 -0.0247
C 0.0374 0.6073 -1.2182
C 0.4293 1.1756 -2.4240
N -3.0375 -1.0613 -0.7618
O 1.6581 1.6742 0.1283
N -1.9652 -0.6655 -0.2679
C -1.2017 -0.0355 -1.2442
N 0.7519 -1.6042 0.4773
C -1.4594 0.5132 -3.5791
C -1.9396 -0.0757 -2.4082
O -3.0902 -0.7116 -2.1721
H 1.2110 -1.2783 4.1817
N 0.9744 -2.5359 2.5719
C 1.0813 -0.1626 2.3456
H 0.9712 2.0545 2.4130
H -2.0152 0.4944 -4.5056
N -0.2844 1.1267 -3.5655
N 0.8162 -2.6605 1.2613
O 1.5713 1.2525 4.1612
C 0.8885 -0.3749 0.9903

Structure: O=Cc1cnnnc1C(=O)c1cncc2onnc12